Computed conformers of C=CCC[C@H](Br)C(C)C (isolated molecules, atoms numbered as in the SMILES, hydrogens last, from a machine-learned potential, ±0.4 kJ/mol)

conformer	shape	relative energy (kJ/mol)
1	C1-C2-C3-C4 114°; C2-C3-C4-C5 -62°; C3-C4-C5-Br6 -68°; C4-C5-C7-C8 58°	0.0
2	C1-C2-C3-C4 -122°; C2-C3-C4-C5 58°; C3-C4-C5-Br6 -177°; C4-C5-C7-C8 56°	2.4
3	C1-C2-C3-C4 -119°; C2-C3-C4-C5 -176°; C3-C4-C5-Br6 -68°; C4-C5-C7-C8 -174°	2.9
4	C1-C2-C3-C4 115°; C2-C3-C4-C5 -61°; C3-C4-C5-Br6 -61°; C4-C5-C7-C8 -177°	3.8
5	C1-C2-C3-C4 117°; C2-C3-C4-C5 173°; C3-C4-C5-Br6 -176°; C4-C5-C7-C8 -177°	4.6